# Vibrations, calculated (gas phase, harmonic)

## COC(=O)N1CN[C@H](CC[C@@H](N)c2ccccc2C)C[C@@H]1OC, C17H27N3O3

Vibrational wavenumbers, cm⁻¹: 12, 27, 35, 52, 59, 74, 84, 101, 111, 132, 133, 150, 160, 172, 199, 215, 219, 234, 238, 265, 281, 298, 318, 329, 348, 349, 377, 427, 440, 451, 470, 486, 498, 536, 554, 565, 576, 655, 675, 733, 746, 762, 781, 785, 788, 820, 828, 841, 888, 898, 901, 913, 950, 959, 972, 984, 1005, 1008, 1010, 1043, 1058, 1066, 1072, 1085, 1090, 1115, 1128, 1137, 1157, 1164, 1174, 1182, 1184, 1188, 1190, 1202, 1212, 1224, 1233, 1236, 1248, 1267, 1286, 1307, 1316, 1322, 1336, 1347, 1359, 1372, 1383, 1386, 1406, 1406, 1410, 1412, 1418, 1440, 1477, 1481, 1484, 1486, 1489, 1492, 1495, 1495, 1501, 1507, 1513, 1514, 1519, 1527, 1533, 1625, 1648, 1656, 1766, 2984, 3002, 3016, 3029, 3033, 3038, 3051, 3054, 3064, 3071, 3081, 3097, 3103, 3104, 3109, 3121, 3123, 3145, 3146, 3167, 3173, 3181, 3197, 3208, 3492, 3494, 3581
Zero-point energy: 273.8 kcal/mol
Entropy at 298.15 K (vibrations below 60 cm^-1 counted as 60): 672.5 J/(mol K)
Rotational constants (GHz): 0.426, 0.173, 0.162

## CN(C)[C@H]1CC[C@H](CF)C1, C8H16FN

Vibrational wavenumbers, cm⁻¹: 19, 87, 129, 167, 190, 243, 260, 266, 327, 342, 382, 459, 493, 538, 580, 634, 796, 846, 883, 927, 947, 956, 984, 1007, 1033, 1066, 1088, 1093, 1118, 1144, 1157, 1172, 1186, 1219, 1250, 1267, 1276, 1301, 1311, 1323, 1331, 1339, 1365, 1388, 1401, 1419, 1440, 1471, 1491, 1497, 1499, 1501, 1509, 1514, 1519, 1519, 2898, 2933, 2939, 3036, 3038, 3051, 3053, 3058, 3085, 3087, 3103, 3104, 3109, 3112, 3134, 3137
Zero-point energy: 148.0 kcal/mol
Entropy at 298.15 K (vibrations below 60 cm^-1 counted as 60): 419.0 J/(mol K)
Rotational constants (GHz): 2.424, 0.770, 0.673